## Computed conformers of C=C[C@H](O/C=C\c1ccc(F)cc1)C(F)(F)F (gas phase, atoms numbered as in the SMILES, hydrogens last, ±0.1 kcal/mol)

conformer	shape	energy above the lowest (kcal/mol)
1	C1-C2-C3-O4 -6°; C2-C3-O4-C5 146°; C3-O4-C5-C6 178°; C5-C6-C7-C8 -10°; C2-C3-C14-F15 -59°	0.00
2	C1-C2-C3-O4 -124°; C2-C3-O4-C5 73°; C3-O4-C5-C6 -178°; C5-C6-C7-C8 -180°; C2-C3-C14-F15 180°	0.07
3	C1-C2-C3-O4 -124°; C2-C3-O4-C5 72°; C3-O4-C5-C6 177°; C5-C6-C7-C8 -1°; C2-C3-C14-F15 59°	0.08
4	C1-C2-C3-O4 -124°; C2-C3-O4-C5 74°; C3-O4-C5-C6 -167°; C5-C6-C7-C8 176°; C2-C3-C14-F15 -179°	0.10